Computed reaction energies (isolated molecules, 298.15 K, machine-learned potential, ±0.7 kcal/mol)

reaction	type	ΔH (kcal/mol)	ΔG (kcal/mol)	log10 K
CN(C)C1CC(=O)N1 + chlorine (ClCl) → CN(C)C1(Cl)CC(=O)N1 + hydrogen chloride (Cl)	chlorination of a saturated carbon	-34.9	-34.1	25.0
CN(C)C1CC(=O)N1 + chlorine (ClCl) → CN(CCl)C1CC(=O)N1 + hydrogen chloride (Cl)	chlorination of a saturated carbon	-34.9	-34.4	25.2
C=CC(NC=CSC)OC + 1,3-butadiene (C=CC=C) → COC(NC=CSC)C1CC=CCC1	Diels-Alder reaction with 1,3-butadiene	-38.8	-24.2	17.7
C=CC(NC=CSC)OC + water (O) → COC(NC=CSC)C(C)O	addition of water to the C=C bond	-12.1	-0.9	0.6
O=C(CF)NCCl + methane (C) → CC(=O)NCCl + fluoromethane (CF)	exchange of groups with methane	5.1	4.0	-3.0
O=C(CF)NCCl + chlorine (ClCl) → O=C(NCCl)C(F)Cl + hydrogen chloride (Cl)	chlorination of a saturated carbon	-26.4	-25.8	18.9
CC(C)(C)C(=O)C1CO1 + methane (C) → ethane (CC) + CC(C)C(=O)C1CO1	exchange of groups with methane	2.6	0.9	-0.6
CC(C)(C)C(=O)C1CO1 + chlorine (ClCl) → CC(C)(C)C(=O)C1OC1Cl + hydrogen chloride (Cl)	chlorination of a saturated carbon	-30.3	-30.3	22.2
CC(=O)Oc1cc(C(C)C)no1 + chlorine (ClCl) → CC(=O)Oc1cc(C(C)(C)Cl)no1 + hydrogen chloride (Cl)	chlorination of a saturated carbon	-30.5	-29.3	21.5
CC(=O)Oc1cc(C(C)C)no1 + methane (C) → ethane (CC) + CC(C)c1cc(OC=O)on1	exchange of groups with methane	10.9	10.6	-7.8
NC(=O)C1CCN(C(F)(F)F)C(=O)C1 + water (O) → ammonia (N) + O=C(O)C1CCN(C(F)(F)F)C(=O)C1	hydrolysis of the C(=O)-N bond	1.6	1.2	-0.9
NC(=O)C1CCN(C(F)(F)F)C(=O)C1 + methane (C) → CC1CCN(C(F)(F)F)C(=O)C1 + formamide (NC=O)	exchange of groups with methane	7.1	4.2	-3.1
CN(C)c1cccc(NCN)c1 + chlorine (ClCl) → CN(C)c1cc(NCN)ccc1Cl + hydrogen chloride (Cl)	chlorination of the aromatic ring	-27.3	-26.1	19.2
CN(C)c1cccc(NCN)c1 + chlorine (ClCl) → CN(CCl)c1cccc(NCN)c1 + hydrogen chloride (Cl)	chlorination of a saturated carbon	-33.3	-32.5	23.8